**Conformers, calculated (isolated molecules, atoms numbered as in the SMILES, hydrogens last, ±0.1 kcal/mol)**

**CCC/C(=N\CCOC)OC**

conformer: shape | relative energy (kcal/mol)
- 1: C1-C2-C3-C4 -178°; C2-C3-C4-N5 -87°; C4-N5-C6-C7 -101°; N5-C6-C7-O8 72°; C6-C7-O8-C9 -174° | 0.00
- 2: C1-C2-C3-C4 63°; C2-C3-C4-N5 -111°; C4-N5-C6-C7 177°; N5-C6-C7-O8 -180°; C6-C7-O8-C9 180° | 0.73
- 3: C1-C2-C3-C4 -179°; C2-C3-C4-N5 -90°; C4-N5-C6-C7 -99°; N5-C6-C7-O8 -176°; C6-C7-O8-C9 179° | 0.97
- 4: C1-C2-C3-C4 64°; C2-C3-C4-N5 -108°; C4-N5-C6-C7 -94°; N5-C6-C7-O8 -177°; C6-C7-O8-C9 179° | 1.04
- 5: C1-C2-C3-C4 -61°; C2-C3-C4-N5 130°; C4-N5-C6-C7 -97°; N5-C6-C7-O8 -175°; C6-C7-O8-C9 179° | 1.22

**CO[C@H](N)C(=O)NCN**

- 1: C1-O2-C3-N4 -67°; O2-C3-N4-H14 -72°; O2-C3-C5-O6 169°; C3-C5-N7-C8 179°; C5-N7-C8-N9 -67° | 0.00
- 2: C1-O2-C3-N4 -156°; O2-C3-N4-H14 65°; O2-C3-C5-O6 -37°; C3-C5-N7-C8 176°; C5-N7-C8-N9 -68° | 1.26
- 3: C1-O2-C3-N4 -68°; O2-C3-N4-H14 -72°; O2-C3-C5-O6 166°; C3-C5-N7-C8 176°; C5-N7-C8-N9 -74° | 1.50
- 4: C1-O2-C3-N4 -67°; O2-C3-N4-H14 -70°; O2-C3-C5-O6 -177°; C3-C5-N7-C8 -177°; C5-N7-C8-N9 75° | 1.62
- 5: C1-O2-C3-N4 -167°; O2-C3-N4-H14 59°; O2-C3-C5-O6 -142°; C3-C5-N7-C8 -178°; C5-N7-C8-N9 68° | 1.75